Electron affinities of radicals, computed (isolated molecules, 298.15 K, ±2 kJ/mol):

radical: anion, electron affinity (kJ/mol)
FC(F)(F)C1CC([S])CO1: FC(F)(F)C1CC([S-])CO1, 256
[NH]CC1CCN(C(N)=O)CC1: [NH-]CC1CCN(C(N)=O)CC1, 97
[NH]C(=O)N1CCC(CN)CC1: [NH-]C(=O)N1CCC(CN)CC1, 257
CC(COc1ncccc1B([O])O)N1CCc2c1ccnc2S: CC(COc1ncccc1B([O-])O)N1CCc2c1ccnc2S, 340
CC(COc1ncccc1B(O)O)N1CCc2c1ccnc2[S]: CC(COc1ncccc1B(O)O)N1CCc2c1ccnc2[S-], 256
[NH]C(=O)c1cc(C(=O)O)n[nH]1: [NH-]C(=O)c1cc(C(=O)O)n[nH]1, 372
NC(=O)c1cc(C([O])=O)n[nH]1: NC(=O)c1cc(C(=O)[O-])n[nH]1, 357
NC(=O)C1=CC(C(=O)O)=N[N]1: NC(=O)c1cc(C(=O)O)n[n-]1, 427
[CH2]S(=O)(=O)C1CCC(C#N)C1: [CH2-]S(=O)(=O)C1CCC(C#N)C1, 257
CS(=O)(=O)[C]1CCC(C#N)C1: CS(=O)(=O)[C-]1CCC(C#N)C1, 209
CS(=O)(=O)C1CC[C](C#N)C1: CS(=O)(=O)C1CC[C-](C#N)C1, 175
[CH2]C(=O)Oc1cccc(S(C)(=O)=O)c1: [CH2-]C(=O)Oc1cccc(S(C)(=O)=O)c1, 248
[CH2]S(=O)(=O)c1cccc(OC(C)=O)c1: [CH2-]S(=O)(=O)c1cccc(OC(C)=O)c1, 241
[C]#Cc1ccc(O)cn1: [C-]#Cc1ccc(O)cn1, 315
C#Cc1ccc([O])cn1: C#Cc1ccc([O-])cn1, 271
COC(=O)[C]1CCN(C)C(=O)C1: COC(=O)[C-]1CCN(C)C(=O)C1, 173
COC(=O)C1[CH]C(=O)N(C)CC1: COC(=O)C1[CH-]C(=O)N(C)CC1, 163